**Bond strengths, computed (gas phase, 298.15 K, machine-learned potential, ±0.5 kcal/mol)**

**CC(C)(C)c1cc(C(F)(F)F)no1**

bond: radicals formed, bond dissociation enthalpy (kcal/mol)
- C-H: CC(C)(C)c1[c]c(C(F)(F)F)no1 + [H], 122.3
- C-F: CC(C)(C)c1cc([C](F)F)no1 + [F], 120.5
- C-C: C[C](C)C + FC(F)(F)c1c[c]on1, 111.5
- C-C: CC(C)(C)c1c[c]no1 + F[C](F)F, 110.7
- C-H: [CH2]C(C)(C)c1cc(C(F)(F)F)no1 + [H], 103.1
- C-C: [CH3] + C[C](C)c1cc(C(F)(F)F)no1, 75.4

**CC(C)(C)c1cc(C(N)=O)no1**

- C-H: CC(C)(C)c1[c]c(C(N)=O)no1 + [H], 122.8
- N-H: CC(C)(C)c1cc(C([NH])=O)no1 + [H], 116.0
- C-C: C[C](C)C + NC(=O)c1c[c]on1, 110.5
- C-C: CC(C)(C)c1c[c]no1 + N[C]=O, 106.3
- C-N: CC(C)(C)c1cc([C]=O)no1 + [NH2], 103.6
- C-H: [CH2]C(C)(C)c1cc(C(N)=O)no1 + [H], 103.0
- C-C: [CH3] + C[C](C)c1cc(C(N)=O)no1, 75.1

**CC(C)(C)c1cc(CCO)no1**

- C-H: CC(C)(C)c1[c]c(CCO)no1 + [H], 121.0
- C-C: CC(C)(C)c1c[c]no1 + [CH2]CO, 111.1
- C-C: C[C](C)C + OCCc1c[c]on1, 109.5
- O-H: CC(C)(C)c1cc(CC[O])no1 + [H], 106.7
- C-H: [CH2]C(C)(C)c1cc(CCO)no1 + [H], 103.1
- C-O: [CH2]Cc1cc(C(C)(C)C)on1 + [OH], 96.6
- C-H: CC(C)(C)c1cc(C[CH]O)no1 + [H], 95.0
- C-H: CC(C)(C)c1cc([CH]CO)no1 + [H], 92.2
- C-C: [CH2]c1cc(C(C)(C)C)on1 + [CH2]O, 80.0
- C-C: [CH3] + C[C](C)c1cc(CCO)no1, 75.3

**CC(C)(C)c1cc(CO)on1**

- C-H: CC(C)(C)c1[c]c(CO)on1 + [H], 121.0
- C-C: C[C](C)C + OCc1c[c]no1, 106.1
- C-C: CC(C)(C)c1c[c]on1 + [CH2]O, 105.8
- O-H: CC(C)(C)c1cc(C[O])on1 + [H], 105.6
- C-H: [CH2]C(C)(C)c1cc(CO)on1 + [H], 103.2
- C-H: CC(C)(C)c1cc([CH]O)on1 + [H], 84.0
- C-O: [CH2]c1cc(C(C)(C)C)no1 + [OH], 79.8
- C-C: [CH3] + C[C](C)c1cc(CO)on1, 77.9

**CC(C)(C)c1cc(Cl)no1**

- C-H: CC(C)(C)c1[c]c(Cl)no1 + [H], 122.3
- C-C: C[C](C)C + Clc1c[c]on1, 110.0
- C-H: [CH2]C(C)(C)c1cc(Cl)no1 + [H], 103.1
- C-Cl: CC(C)(C)c1c[c]no1 + [Cl], 98.0
- C-C: [CH3] + C[C](C)c1cc(Cl)no1, 75.2

**CC(C)(C)c1cc(F)no1**

- C-F: CC(C)(C)c1c[c]no1 + [F], 127.5
- C-H: CC(C)(C)c1[c]c(F)no1 + [H], 122.4
- C-C: C[C](C)C + Fc1c[c]on1, 110.1
- C-H: [CH2]C(C)(C)c1cc(F)no1 + [H], 103.1
- C-C: [CH3] + C[C](C)c1cc(F)no1, 75.2

**CC(C)(C)c1cc(O)on1**

- C-H: CC(C)(C)c1[c]c(O)on1 + [H], 122.1
- C-O: CC(C)(C)c1c[c]on1 + [OH], 117.5
- C-C: C[C](C)C + Oc1c[c]no1, 104.8
- C-H: [CH2]C(C)(C)c1cc(O)on1 + [H], 101.8
- C-C: [CH3] + C[C](C)c1cc(O)on1, 77.2
- O-H: CC(C)(C)c1cc([O])on1 + [H], 76.7

**CC(C)(C)c1cc([N+](=O)[O-])on1**

- C-H: CC(C)(C)c1[c]c([N+](=O)[O-])on1 + [H], 122.3
- C-C: C[C](C)C + O=[N+]([O-])c1c[c]no1, 108.3
- C-H: [CH2]C(C)(C)c1cc([N+](=O)[O-])on1 + [H], 102.8
- C-C: [CH3] + C[C](C)c1cc([N+](=O)[O-])on1, 77.9
- C-N: CC(C)(C)c1c[c]on1 + O=[N+][O-], 70.2